**Geometry of NC[C@@]1(Cl)CCSC1, C5H10ClNS, computed (gas phase, Å, at the energy minimum)**

Rotational constants (GHz): 2.242, 1.083, 0.985

18
NC[C@@]1(Cl)CCSC1
N 0.715 -0.514 2.378
C 1.111 0.022 1.084
C -0.088 0.166 0.164
Cl -1.182 1.426 0.876
C 0.294 0.616 -1.238
C -0.955 0.520 -2.100
S -1.811 -0.994 -1.557
C -0.876 -1.127 0.001
H 1.529 -0.671 2.955
H 0.133 0.159 2.861
H 1.621 0.990 1.133
H 1.791 -0.690 0.613
H 1.050 -0.080 -1.608
H 0.715 1.621 -1.235
H -1.604 1.379 -1.945
H -0.718 0.433 -3.157
H -1.550 -1.299 0.833
H -0.174 -1.959 -0.057